Dissociation curves of 2-hydroxypyridine (Oc1ccccn1) and hydrazine (NN), H···N (computed, gas phase, molecules kept rigid in the shapes that they have in contact, zero with the same shapes far apart, ±0.1 kcal/mol):

distance (Å): interaction energy (kcal/mol)
- 1.37: -3.5
- 1.57: -11.5
- 1.77: -13.3
- 1.97: -12.4
- 2.17: -10.5
- 2.47: -7.6
- 2.77: -5.3
- 3.27: -2.9
- 3.77: -1.6
- 4.77: -0.5
- 5.77: -0.2
- 7.77: 0.0